**Calculated electron affinities of radicals (isolated molecules, 298.15 K, from a machine-learned potential, ±3 kJ/mol)**

| radical | anion | electron affinity (kJ/mol) |
| --- | --- | --- |
| COC(=O)[CH]C=Cc1cccc(OC)c1 | COC(=O)[CH-]C=Cc1cccc(OC)c1 | 191 |